## Effects of one substituent, computed (isolated molecules, 298.15 K, ±0.03 eV)

### Bond dissociation enthalpy

substituent: molecule; product; bond dissociation enthalpy (eV)
- methylthio: CSc1ccc(C(=O)O)o1; CSc1c[c]c(C(=O)O)o1 + [H]; 5.226
- benzyl: O=C(O)c1ccc(Cc2ccccc2)o1; O=C(O)c1[c]cc(Cc2ccccc2)o1 + [H]; 5.227
- vinyl: C=Cc1ccc(C(=O)O)o1; C=Cc1c[c]c(C(=O)O)o1 + [H]; 5.237
- H: O=C(O)c1ccco1 (2-carboxyfuran); O=C(O)c1[c]cco1 + [H]; 5.242
- bromo: O=C(O)c1ccc(Br)o1; O=C(O)c1[c]cc(Br)o1 + [H]; 5.242
- mercapto: O=C(O)c1ccc(S)o1; O=C(O)c1[c]cc(S)o1 + [H]; 5.249
- ethynyl: C#Cc1ccc(C(=O)O)o1; C#Cc1c[c]c(C(=O)O)o1 + [H]; 5.252

substituent: molecule; product; bond dissociation enthalpy (eV)
- mercapto: O=C(O)N1CC(S)CC1=O; O=C(O)N1CC(S)[CH]C1=O + [H]; 4.061
- methylsulfonyl: CS(=O)(=O)C1CC(=O)N(C(=O)O)C1; CS(=O)(=O)C1[CH]C(=O)N(C(=O)O)C1 + [H]; 4.075
- benzyl: O=C(O)N1CC(Cc2ccccc2)CC1=O; O=C(O)N1CC(Cc2ccccc2)[CH]C1=O + [H]; 4.104
- acetamido: CC(=O)NC1CC(=O)N(C(=O)O)C1; CC(=O)NC1[CH]C(=O)N(C(=O)O)C1 + [H]; 4.145
- chloro: O=C(O)N1CC(Cl)CC1=O; O=C(O)N1CC(Cl)[CH]C1=O + [H]; 4.146
- trifluoromethyl: O=C(O)N1CC(C(F)(F)F)CC1=O; O=C(O)N1CC(C(F)(F)F)[CH]C1=O + [H]; 4.154
- ethynyl: C#CC1CC(=O)N(C(=O)O)C1; C#CC1[CH]C(=O)N(C(=O)O)C1 + [H]; 4.170
- cyano: N#CC1CC(=O)N(C(=O)O)C1; N#CC1[CH]C(=O)N(C(=O)O)C1 + [H]; 4.197

### Proton affinity

substituent: molecule; product; proton affinity (eV)
- bromo: O=C(CBr)OCOc1ccccc1; [OH+]=C(CBr)OCOc1ccccc1; 8.575
- mercapto: O=C(CS)OCOc1ccccc1; [OH+]=C(CS)OCOc1ccccc1; 8.685
- H: CC(=O)OCOc1ccccc1; CC(=[OH+])OCOc1ccccc1; 8.736
- isopropyl: CC(C)CC(=O)OCOc1ccccc1; CC(C)CC(=[OH+])OCOc1ccccc1; 8.861
- amino: NCC(=O)OCOc1ccccc1; NCC(=[OH+])OCOc1ccccc1; 9.090
- acetyl: CC(=O)CC(=O)OCOc1ccccc1; CC(=O)CC(=[OH+])OCOc1ccccc1; 9.104